## Calculated deprotonation enthalpies (isolated molecules, 298.15 K, ±0.03 eV)

### COC(=O)C1CC(OC(C)=O)CCC1Cl

ion formed	atom	deprotonation enthalpy (eV)
[CH2-]C(=O)OC1CCC(Cl)C(C(=O)OC)C1	C	15.820

### COC(=O)C1CCC(Br)C(SC)C1

ion formed	atom	deprotonation enthalpy (eV)
COC(=O)[C-]1CCC(Br)C(SC)C1	C	15.769

### COC(=O)C1CCC(C(C)=O)C(CN)C1

ion formed	atom	deprotonation enthalpy (eV)
[CH2-]C(=O)C1CCC(C(=O)OC)CC1CN	C	15.771
COC(=O)C1CC[C-](C(C)=O)C(CN)C1	C	15.817
COC(=O)[C-]1CCC(C(C)=O)C(CN)C1	C	15.955

### COC(=O)C1CCC(C(C)C)C([N+](=O)[O-])C1

ion formed	atom	deprotonation enthalpy (eV)
COC(=O)C1CCC(C(C)C)[C-]([N+](=O)[O-])C1	C	15.327
COC(=O)[C-]1CCC(C(C)C)C([N+](=O)[O-])C1	C	15.588

### COC(=O)C1CCC(C=O)C(S)C1

ion formed	atom	deprotonation enthalpy (eV)
COC(=O)C1CCC(C=O)C([S-])C1	S	14.742
COC(=O)C1CC[C-](C=O)C(S)C1	C	15.256
COC(=O)[C-]1CCC(C=O)C(S)C1	C	15.595

### COC(=O)C1CCC(CO)C(CN)C1

ion formed	atom	deprotonation enthalpy (eV)
COC(=O)[C-]1CCC(CO)C(CN)C1	C	15.883
COC(=O)C1CCC(C[O-])C(CN)C1	O	16.029

### COC(=O)C1CCC(CO)C(CO)C1

ion formed	atom	deprotonation enthalpy (eV)
COC(=O)C1CCC(CO)C(C[O-])C1	O	15.269
COC(=O)C1CCC(C[O-])C(CO)C1	O	15.338
COC(=O)[C-]1CCC(CO)C(CO)C1	C	15.926

### COC(=O)C1CCC(Cl)C(SC)C1

ion formed	atom	deprotonation enthalpy (eV)
COC(=O)[C-]1CCC(Cl)C(SC)C1	C	15.706

### COC(=O)C1CCC(OC(C)=O)C(Cl)C1

ion formed	atom	deprotonation enthalpy (eV)
COC(=O)[C-]1CCC(OC(C)=O)C(Cl)C1	C	15.824
[CH2-]C(=O)OC1CCC(C(=O)OC)CC1Cl	C	15.850

### COC(=O)C1CCC(S)CC1C

ion formed	atom	deprotonation enthalpy (eV)
COC(=O)C1CCC([S-])CC1C	S	15.174
COC(=O)[C-]1CCC(S)CC1C	C	15.952

### COC1CC(CO)CCC1Br

ion formed	atom	deprotonation enthalpy (eV)
COC1CC(C[O-])CCC1Br	O	15.958